**Reaction energies, computed (gas phase, 298.15 K, ±0.03 eV)**

| reaction | type | ΔH (eV) | ΔG (eV) |
| --- | --- | --- | --- |
| O=C1C=C(CF)C(=O)O1 + O ⇌ O=C1OC(=O)C(CF)C1O | addition of water to the C=C bond | -0.291 | 0.200 |
| O=C1C=C(CF)C(=O)O1 + Cl ⇌ O=C1OC(=O)C(CF)C1Cl | addition of hydrogen chloride to the C=C bond | -0.324 | 0.151 |